**Enthalpies of homolysis, calculated (gas phase, 298.15 K, machine-learned potential, ±2 kJ/mol)**

**O=C(S)C=CC(O)C(=O)O**

bond	radicals formed	enthalpy of homolysis (kJ/mol)
O-H	[O]C(=O)C(O)C=CC(=O)S + [H]	477.9
O-H	[O]C(C=CC(=O)S)C(=O)O + [H]	472.1
C-O	O=[C]C(O)C=CC(=O)S + [OH]	468.7
C-H	O=C(S)[C]=CC(O)C(=O)O + [H]	463.7
C-H	O=C(S)C=[C]C(O)C(=O)O + [H]	461.4
C-C	O=[C]S + [CH]=CC(O)C(=O)O	398.8
S-H	O=C([S])C=CC(O)C(=O)O + [H]	373.6
C-C	[CH]=CC(=O)S + O=C(O)[CH]O	365.0
C-O	O=C(O)[CH]C=CC(=O)S + [OH]	323.8
C-S	O=[C]C=CC(O)C(=O)O + [SH]	315.2
C-H	O=C(S)C=C[C](O)C(=O)O + [H]	302.4
C-C	O=C(S)C=C[CH]O + O=[C]O	264.0

**O=CC(=O)C=CC(O)c1ccc([N+](=O)[O-])cc1**

bond	radicals formed	enthalpy of homolysis (kJ/mol)
C-H	O=CC(=O)C=CC(O)c1c[c]c([N+](=O)[O-])cc1 + [H]	484.0
C-H	O=CC(=O)C=CC(O)c1[c]cc([N+](=O)[O-])cc1 + [H]	474.7
O-H	[O]C(C=CC(=O)C=O)c1ccc([N+](=O)[O-])cc1 + [H]	452.4
C-H	O=CC(=O)C=[C]C(O)c1ccc([N+](=O)[O-])cc1 + [H]	452.0
C-H	O=CC(=O)[C]=CC(O)c1ccc([N+](=O)[O-])cc1 + [H]	450.4
C-C	O=[C]C=O + [CH]=CC(O)c1ccc([N+](=O)[O-])cc1	399.0
C-H	O=[C]C(=O)C=CC(O)c1ccc([N+](=O)[O-])cc1 + [H]	364.8
C-C	[CH]=CC(=O)C=O + O=[N+]([O-])c1ccc([CH]O)cc1	350.5
C-N	O=CC(=O)C=CC(O)c1cc[c]cc1 + O=[N+][O-]	305.6
C-O	O=CC(=O)C=C[CH]c1ccc([N+](=O)[O-])cc1 + [OH]	304.2
C-C	[CH]=O + O=[C]C=CC(O)c1ccc([N+](=O)[O-])cc1	303.2
C-C	O=CC(=O)C=C[CH]O + O=[N+]([O-])c1cc[c]cc1	290.3
C-H	O=CC(=O)C=C[C](O)c1ccc([N+](=O)[O-])cc1 + [H]	256.7

**O=CC(=O)C=CCO**

bond	radicals formed	enthalpy of homolysis (kJ/mol)
C-H	O=CC(=O)[C]=CCO + [H]	454.1
C-H	O=CC(=O)C=[C]CO + [H]	449.2
O-H	[O]CC=CC(=O)C=O + [H]	442.9
C-C	[CH]=CC(=O)C=O + [CH2]O	412.8
C-C	O=[C]C=O + [CH]=CCO	402.9
C-H	O=[C]C(=O)C=CCO + [H]	368.2
C-O	[CH2]C=CC(=O)C=O + [OH]	314.1
C-C	[CH]=O + O=[C]C=CCO	302.5
C-H	O=CC(=O)C=C[CH]O + [H]	274.7

**O=CC=CC(O)B(O)O**

bond	radicals formed	enthalpy of homolysis (kJ/mol)
B-O	O=CC=CC(O)[B]O + [OH]	639.5
O-H	[O]B(O)C(O)C=CC=O + [H]	497.3
C-H	O=C[C]=CC(O)B(O)O + [H]	457.4
C-H	O=CC=[C]C(O)B(O)O + [H]	456.8
O-H	[O]C(C=CC=O)B(O)O + [H]	428.0
C-C	[CH]=O + [CH]=CC(O)B(O)O	414.6
C-C	[CH]=CC=O + O[CH]B(O)O	377.6
C-H	O=[C]C=CC(O)B(O)O + [H]	377.0
C-O	O=CC=C[CH]B(O)O + [OH]	315.9
C-B	O=CC=C[CH]O + O[B]O	303.6
C-H	O=CC=C[C](O)B(O)O + [H]	302.6

**O=CC=CC(O)CCO**

bond	radicals formed	enthalpy of homolysis (kJ/mol)
C-H	O=C[C]=CC(O)CCO + [H]	462.1
C-H	O=CC=[C]C(O)CCO + [H]	455.4
O-H	[O]C(C=CC=O)CCO + [H]	451.0
O-H	[O]CCC(O)C=CC=O + [H]	444.5
C-H	O=CC=CC(O)[CH]CO + [H]	427.6
C-C	[CH]=O + [CH]=CC(O)CCO	413.3
C-C	[CH]=CC=O + O[CH]CCO	410.2
C-O	[CH2]CC(O)C=CC=O + [OH]	400.8
C-H	O=CC=CC(O)C[CH]O + [H]	400.0
C-H	O=[C]C=CC(O)CCO + [H]	377.2
C-C	[CH2]C(O)C=CC=O + [CH2]O	375.2
C-O	O=CC=C[CH]CCO + [OH]	335.2
C-H	O=CC=C[C](O)CCO + [H]	280.4
C-C	O=CC=C[CH]O + [CH2]CO	257.4

**O=CC=CC(O)CO**

bond	radicals formed	enthalpy of homolysis (kJ/mol)
C-H	O=C[C]=CC(O)CO + [H]	460.7
C-H	O=CC=[C]C(O)CO + [H]	453.1
O-H	[O]C(C=CC=O)CO + [H]	448.3
O-H	[O]CC(O)C=CC=O + [H]	443.6
C-C	[CH]=CC=O + O[CH]CO	410.8
C-C	[CH]=O + [CH]=CC(O)CO	406.5
C-O	[CH2]C(O)C=CC=O + [OH]	403.6
C-H	O=CC=CC(O)[CH]O + [H]	403.3
C-H	O=[C]C=CC(O)CO + [H]	377.7
C-O	O=CC=C[CH]CO + [OH]	342.0
C-H	O=CC=C[C](O)CO + [H]	286.3
C-C	O=CC=C[CH]O + [CH2]O	241.0

**O=CC=CC(O)Cc1ccccc1**

bond	radicals formed	enthalpy of homolysis (kJ/mol)
C-H	O=CC=CC(O)Cc1cc[c]cc1 + [H]	473.1
C-H	O=CC=CC(O)Cc1c[c]ccc1 + [H]	471.8
C-H	O=CC=CC(O)Cc1[c]cccc1 + [H]	470.8
C-H	O=C[C]=CC(O)Cc1ccccc1 + [H]	462.1
C-H	O=CC=[C]C(O)Cc1ccccc1 + [H]	458.4
O-H	[O]C(C=CC=O)Cc1ccccc1 + [H]	450.4
C-C	[CH2]C(O)C=CC=O + [c]1ccccc1	439.9
C-C	[CH]=CC=O + O[CH]Cc1ccccc1	416.7
C-C	[CH]=O + [CH]=CC(O)Cc1ccccc1	411.6
C-H	O=CC=CC(O)[CH]c1ccccc1 + [H]	381.8
C-H	O=[C]C=CC(O)Cc1ccccc1 + [H]	377.6
C-O	O=CC=C[CH]Cc1ccccc1 + [OH]	336.4
C-H	O=CC=C[C](O)Cc1ccccc1 + [H]	281.8
C-C	O=CC=C[CH]O + [CH2]c1ccccc1	203.4

**O=CC=CC(O)OC(F)(F)F**

bond	radicals formed	enthalpy of homolysis (kJ/mol)
C-F	O=CC=CC(O)O[C](F)F + [F]	534.5
C-H	O=C[C]=CC(O)OC(F)(F)F + [H]	466.3
C-H	O=CC=[C]C(O)OC(F)(F)F + [H]	464.0
O-H	[O]C(C=CC=O)OC(F)(F)F + [H]	453.4
C-O	[O]C(O)C=CC=O + F[C](F)F	429.9
C-C	[CH]=CC=O + O[CH]OC(F)(F)F	421.6
C-C	[CH]=O + [CH]=CC(O)OC(F)(F)F	405.3
C-H	O=[C]C=CC(O)OC(F)(F)F + [H]	379.9
C-H	O=CC=C[C](O)OC(F)(F)F + [H]	342.2
C-O	O=CC=C[CH]OC(F)(F)F + [OH]	341.2
C-O	O=CC=C[CH]O + [O]C(F)(F)F	298.4